# Bond dissociation enthalpies, computed (isolated molecules, 298.15 K, machine-learned potential, ±0.5 kcal/mol)

## NCCC(=O)NCC=O

| bond | radicals formed | bond dissociation enthalpy (kcal/mol) |
| --- | --- | --- |
| C-N | amino radical, [NH2] + [CH2]CC(=O)NCC=O | 87.5 |
| C-C | [CH2]N + [CH2]C(=O)NCC=O | 80.5 |
| C-C | [CH2]CN + O=[C]NCC=O | 90.7 |
| C-N | NCC[C]=O + [NH]CC=O | 98.4 |
| C-N | [NH]C(=O)CCN + [CH2]C=O | 90.1 |
| C-C | [CH2]NC(=O)CCN + formyl radical, [CH]=O | 76.4 |
| N-H | [NH]CCC(=O)NCC=O + hydrogen atom, [H] | 100.1 |
| C-H | N[CH]CC(=O)NCC=O + hydrogen atom, [H] | 93.4 |
| C-H | NC[CH]C(=O)NCC=O + hydrogen atom, [H] | 96.3 |
| N-H | NCCC(=O)[N]CC=O + hydrogen atom, [H] | 109.4 |
| C-H | NCCC(=O)N[CH]C=O + hydrogen atom, [H] | 79.9 |
| C-H | NCCC(=O)NC[C]=O + hydrogen atom, [H] | 89.5 |

## NCCC(=O)NCCO

| bond | radicals formed | bond dissociation enthalpy (kcal/mol) |
| --- | --- | --- |
| C-N | amino radical, [NH2] + [CH2]CC(=O)NCCO | 87.4 |
| C-C | [CH2]N + [CH2]C(=O)NCCO | 80.6 |
| C-C | [CH2]CN + O=[C]NCCO | 90.5 |
| C-N | NCC[C]=O + [NH]CCO | 97.5 |
| C-N | [NH]C(=O)CCN + [CH2]CO | 98.4 |
| C-C | [CH2]NC(=O)CCN + [CH2]O | 80.8 |
| C-O | [CH2]CNC(=O)CCN + hydroxyl radical, [OH] | 96.1 |
| N-H | [NH]CCC(=O)NCCO + hydrogen atom, [H] | 99.3 |
| C-H | N[CH]CC(=O)NCCO + hydrogen atom, [H] | 91.2 |
| C-H | NC[CH]C(=O)NCCO + hydrogen atom, [H] | 94.6 |
| N-H | NCCC(=O)[N]CCO + hydrogen atom, [H] | 107.8 |
| C-H | NCCC(=O)N[CH]CO + hydrogen atom, [H] | 92.6 |
| C-H | NCCC(=O)NC[CH]O + hydrogen atom, [H] | 91.2 |
| O-H | NCCC(=O)NCC[O] + hydrogen atom, [H] | 104.9 |

## NCCC(=O)NCF

| bond | radicals formed | bond dissociation enthalpy (kcal/mol) |
| --- | --- | --- |
| C-N | amino radical, [NH2] + [CH2]CC(=O)NCF | 88.7 |
| C-C | [CH2]N + [CH2]C(=O)NCF | 81.9 |
| C-C | [CH2]CN + O=[C]NCF | 91.8 |
| C-N | NCC[C]=O + [NH]CF | 97.6 |
| C-N | [NH]C(=O)CCN + [CH2]F | 102.6 |
| C-F | [CH2]NC(=O)CCN + fluorine atom, [F] | 109.1 |
| N-H | [NH]CCC(=O)NCF + hydrogen atom, [H] | 100.5 |
| C-H | N[CH]CC(=O)NCF + hydrogen atom, [H] | 92.8 |
| C-H | NC[CH]C(=O)NCF + hydrogen atom, [H] | 96.2 |
| N-H | NCCC(=O)[N]CF + hydrogen atom, [H] | 111.0 |
| C-H | NCCC(=O)N[CH]F + hydrogen atom, [H] | 98.3 |

## NCCC(=O)NCO

| bond | radicals formed | bond dissociation enthalpy (kcal/mol) |
| --- | --- | --- |
| C-N | amino radical, [NH2] + [CH2]CC(=O)NCO | 88.5 |
| C-C | [CH2]N + [CH2]C(=O)NCO | 81.4 |
| C-C | [CH2]CN + O=[C]NCO | 92.0 |
| C-N | NCC[C]=O + [NH]CO | 99.4 |
| C-N | [NH]C(=O)CCN + [CH2]O | 99.3 |
| C-O | [CH2]NC(=O)CCN + hydroxyl radical, [OH] | 92.4 |
| N-H | [NH]CCC(=O)NCO + hydrogen atom, [H] | 100.4 |
| C-H | N[CH]CC(=O)NCO + hydrogen atom, [H] | 92.6 |
| C-H | NC[CH]C(=O)NCO + hydrogen atom, [H] | 96.4 |
| N-H | NCCC(=O)[N]CO + hydrogen atom, [H] | 110.0 |
| C-H | NCCC(=O)N[CH]O + hydrogen atom, [H] | 91.8 |
| O-H | NCCC(=O)NC[O] + hydrogen atom, [H] | 107.4 |

## NCCC(=O)NCS

| bond | radicals formed | bond dissociation enthalpy (kcal/mol) |
| --- | --- | --- |
| C-N | amino radical, [NH2] + [CH2]CC(=O)NCS | 88.4 |
| C-C | [CH2]N + [CH2]C(=O)NCS | 81.6 |
| C-C | [CH2]CN + O=[C]NCS | 92.1 |
| C-N | NCC[C]=O + [NH]CS | 98.5 |
| C-N | [NH]C(=O)CCN + [CH2]S | 92.0 |
| C-S | [CH2]NC(=O)CCN + sulfanyl radical, [SH] | 68.8 |
| N-H | [NH]CCC(=O)NCS + hydrogen atom, [H] | 100.9 |
| C-H | N[CH]CC(=O)NCS + hydrogen atom, [H] | 92.5 |
| C-H | NC[CH]C(=O)NCS + hydrogen atom, [H] | 95.7 |
| N-H | NCCC(=O)[N]CS + hydrogen atom, [H] | 109.2 |
| C-H | NCCC(=O)N[CH]S + hydrogen atom, [H] | 91.7 |
| S-H | NCCC(=O)NC[S] + hydrogen atom, [H] | 88.4 |

## NCCC(=O)NC[N+](=O)[O-]

| bond | radicals formed | bond dissociation enthalpy (kcal/mol) |
| --- | --- | --- |
| C-N | amino radical, [NH2] + [CH2]CC(=O)NC[N+](=O)[O-] | 89.7 |
| C-C | [CH2]N + [CH2]C(=O)NC[N+](=O)[O-] | 83.1 |
| C-C | [CH2]CN + O=[C]NC[N+](=O)[O-] | 95.0 |
| C-N | NCC[C]=O + [NH]C[N+](=O)[O-] | 99.3 |
| C-N | [NH]C(=O)CCN + [CH2][N+](=O)[O-] | 99.8 |
| N-H | [NH]CCC(=O)NC[N+](=O)[O-] + hydrogen atom, [H] | 100.5 |
| C-H | N[CH]CC(=O)NC[N+](=O)[O-] + hydrogen atom, [H] | 93.1 |
| C-H | NC[CH]C(=O)NC[N+](=O)[O-] + hydrogen atom, [H] | 96.1 |
| N-H | NCCC(=O)[N]C[N+](=O)[O-] + hydrogen atom, [H] | 113.2 |
| C-H | NCCC(=O)N[CH][N+](=O)[O-] + hydrogen atom, [H] | 91.4 |
| C-N | [CH2]NC(=O)CCN + O=[N+][O-] | 56.5 |

## NCCNC(=O)CBr

| bond | radicals formed | bond dissociation enthalpy (kcal/mol) |
| --- | --- | --- |
| C-N | amino radical, [NH2] + [CH2]CNC(=O)CBr | 87.9 |
| C-C | [CH2]N + [CH2]NC(=O)CBr | 77.9 |
| C-N | [CH2]CN + [NH]C(=O)CBr | 100.5 |
| C-N | [NH]CCN + O=[C]CBr | 98.4 |
| C-C | NCCN[C]=O + [CH2]Br | 86.5 |
| C-Br | [CH2]C(=O)NCCN + bromine atom, [Br] | 66.5 |
| N-H | [NH]CCNC(=O)CBr + hydrogen atom, [H] | 100.3 |
| C-H | N[CH]CNC(=O)CBr + hydrogen atom, [H] | 91.4 |
| C-H | NC[CH]NC(=O)CBr + hydrogen atom, [H] | 92.6 |
| N-H | NCC[N]C(=O)CBr + hydrogen atom, [H] | 109.6 |
| C-H | NCCNC(=O)[CH]Br + hydrogen atom, [H] | 94.4 |

## NCCNC(=O)CC(=O)O

| bond | radicals formed | bond dissociation enthalpy (kcal/mol) |
| --- | --- | --- |
| C-N | amino radical, [NH2] + [CH2]CNC(=O)CC(=O)O | 89.0 |
| C-C | [CH2]N + [CH2]NC(=O)CC(=O)O | 79.7 |
| C-N | [CH2]CN + [NH]C(=O)CC(=O)O | 101.6 |
| C-N | [NH]CCN + O=[C]CC(=O)O | 101.7 |
| C-C | NCCN[C]=O + [CH2]C(=O)O | 85.1 |
| C-C | [CH2]C(=O)NCCN + O=[C]O | 90.7 |
| C-O | NCCNC(=O)C[C]=O + hydroxyl radical, [OH] | 111.5 |
| N-H | [NH]CCNC(=O)CC(=O)O + hydrogen atom, [H] | 100.7 |
| C-H | N[CH]CNC(=O)CC(=O)O + hydrogen atom, [H] | 93.9 |
| C-H | NC[CH]NC(=O)CC(=O)O + hydrogen atom, [H] | 93.2 |
| N-H | NCC[N]C(=O)CC(=O)O + hydrogen atom, [H] | 111.4 |
| C-H | NCCNC(=O)[CH]C(=O)O + hydrogen atom, [H] | 94.8 |
| O-H | NCCNC(=O)CC([O])=O + hydrogen atom, [H] | 112.8 |